## Tautomeric equilibria (calculated, gas phase, 298.15 K, machine-learned potential, ±0.4 kcal/mol)

| tautomer A | tautomer B | ΔH (A to B) (kcal/mol) | ΔG (A to B) (kcal/mol) | B at equilibrium (%) |
| --- | --- | --- | --- | --- |
| CC(C)c1nnn[nH]1 | CC(C)c1nn[nH]n1 | -1.5 | -1.4 | 92 |
| NC(O)C(=O)OCO | N=C(O)C(O)OCO | 11.2 | 11.1 | <1 |
| NC(O)C(=O)OCO | NC(=O)C(O)OCO | -2.0 | -2.3 | 98 |
| NC(O)C(=O)OCO | NC(O)=C(O)OCO | 25.4 | 25.0 | <1 |
| NC(=O)CC(O)=CBr | NC(=O)CC(=O)CBr | -7.1 | -7.5 | >99 |
| NC(=O)CC(O)=CBr | NC(O)=CC(O)=CBr | 15.4 | 15.8 | <1 |
| NC(=O)CC(O)=CBr | NC(=O)C=C(O)CBr | -8.8 | -8.6 | >99 |
| NC(=O)CC(O)=CBr | N=C(O)CC(=O)CBr | 6.3 | 6.1 | <1 |